# Conformers, calculated (gas phase, atoms numbered as in the SMILES, hydrogens last, ±0.004 eV)

## FC(F)(F)Oc1cnnc(/C=N\c2cccnc2)c1

conformer	shape	relative energy (eV)
1	F1-C2-O5-C6 59°; C2-O5-C6-C7 -178°; N9-C10-C11-N12 157°; C11-N12-C13-C14 119°	0.000
2	F1-C2-O5-C6 -61°; C2-O5-C6-C7 1°; N9-C10-C11-N12 -156°; C11-N12-C13-C14 -120°	0.047
3	F1-C2-O5-C6 -61°; C2-O5-C6-C7 -105°; N9-C10-C11-N12 152°; C11-N12-C13-C14 123°	0.058
4	F1-C2-O5-C6 59°; C2-O5-C6-C7 1°; N9-C10-C11-N12 153°; C11-N12-C13-C14 -67°	0.059

## CS[C@H]1COCC[C@H]1O

conformer	shape	relative energy (eV)
1	C1-S2-C3-C4 165°; C7-C8-O9-H21 165°; S2 on C3 equatorial; O9 on C8 axial	0.000
2	C1-S2-C3-C4 137°; C7-C8-O9-H21 64°; S2 on C3 axial; O9 on C8 equatorial	0.070
3	C1-S2-C3-C4 70°; C7-C8-O9-H21 176°; S2 on C3 equatorial; O9 on C8 axial	0.075
4	C1-S2-C3-C4 -34°; C7-C8-O9-H21 -173°; S2 on C3 equatorial; O9 on C8 axial	0.101
5	C1-S2-C3-C4 -35°; C7-C8-O9-H21 78°; S2 on C3 axial; O9 on C8 equatorial	0.104

## CS[C@H]1COCC[C@@H]1O

conformer	shape	relative energy (eV)
1	C1-S2-C3-C4 -60°; C7-C8-O9-H21 -166°; S2 on C3 equatorial; O9 on C8 equatorial	0.000
2	C1-S2-C3-C4 152°; C7-C8-O9-H21 61°; S2 on C3 equatorial; O9 on C8 equatorial	0.091
3	C1-S2-C3-C4 157°; C7-C8-O9-H21 -50°; S2 on C3 equatorial; O9 on C8 equatorial	0.116
4	C1-S2-C3-C4 157°; C7-C8-O9-H21 58°; S2 on C3 axial; O9 on C8 axial	0.138
5	C1-S2-C3-C4 77°; C7-C8-O9-H21 61°; S2 on C3 equatorial; O9 on C8 equatorial	0.145

## O=CCCc1cccc(Cc2ccccc2)c1

conformer	shape	relative energy (eV)
1	O1-C2-C3-C4 13°; C2-C3-C4-C5 74°; C3-C4-C5-C6 -100°; C8-C9-C10-C11 125°; C9-C10-C11-C12 -56°	0.000
2	O1-C2-C3-C4 -12°; C2-C3-C4-C5 -75°; C3-C4-C5-C6 96°; C8-C9-C10-C11 -112°; C9-C10-C11-C12 63°	0.004
3	O1-C2-C3-C4 -12°; C2-C3-C4-C5 -76°; C3-C4-C5-C6 -82°; C8-C9-C10-C11 38°; C9-C10-C11-C12 -107°	0.010
4	O1-C2-C3-C4 -12°; C2-C3-C4-C5 -76°; C3-C4-C5-C6 -85°; C8-C9-C10-C11 -64°; C9-C10-C11-C12 -51°	0.011
5	O1-C2-C3-C4 0°; C2-C3-C4-C5 180°; C3-C4-C5-C6 -92°; C8-C9-C10-C11 -52°; C9-C10-C11-C12 108°	0.014

## CN(Cn1cnnn1)[C@H]1Oc2nocc2C[C@H]1S(N)(=O)=O

conformer	shape	relative energy (eV)
1	C1-N2-C3-N4 -69°; N2-C3-N4-C5 130°; C1-N2-C9-O10 -41°; C16-C17-S18-N19 52°; C17-S18-N19-H33 95°; hydrogen bond N19-H···N8 2.09 Å	0.000
2	C1-N2-C3-N4 -80°; N2-C3-N4-C5 120°; C1-N2-C9-O10 -64°; C16-C17-S18-N19 170°; C17-S18-N19-H33 -99°; hydrogen bond N19-H···N8 2.14 Å	0.025
3	C1-N2-C3-N4 146°; N2-C3-N4-C5 129°; C1-N2-C9-O10 103°; C16-C17-S18-N19 53°; C17-S18-N19-H33 50°	0.049
4	C1-N2-C3-N4 57°; N2-C3-N4-C5 -104°; C1-N2-C9-O10 50°; C16-C17-S18-N19 177°; C17-S18-N19-H33 -94°; hydrogen bond N19-H···N8 2.12 Å	0.049
5	C1-N2-C3-N4 -162°; N2-C3-N4-C5 -115°; C1-N2-C9-O10 -66°; C16-C17-S18-N19 171°; C17-S18-N19-H33 -97°	0.053

## CN(Cn1cnnn1)[C@H]1Oc2nocc2C[C@@H]1S(N)(=O)=O

conformer	shape	relative energy (eV)
1	C1-N2-C3-N4 -82°; N2-C3-N4-C5 120°; C1-N2-C9-O10 -60°; C16-C17-S18-N19 -83°; C17-S18-N19-H33 -97°; hydrogen bond N19-H···N8 2.13 Å	0.000
2	C1-N2-C3-N4 -166°; N2-C3-N4-C5 -115°; C1-N2-C9-O10 -60°; C16-C17-S18-N19 -82°; C17-S18-N19-H33 135°	0.022
3	C1-N2-C3-N4 63°; N2-C3-N4-C5 -123°; C1-N2-C9-O10 75°; C16-C17-S18-N19 161°; C17-S18-N19-H33 -134°; hydrogen bond N19-H···N8 2.18 Å	0.027
4	C1-N2-C3-N4 -84°; N2-C3-N4-C5 -69°; C1-N2-C9-O10 -52°; C16-C17-S18-N19 160°; C17-S18-N19-H33 -135°	0.035
5	C1-N2-C3-N4 52°; N2-C3-N4-C5 78°; C1-N2-C9-O10 -55°; C16-C17-S18-N19 162°; C17-S18-N19-H33 -138°	0.079